**Conformers of CON[C@@H]1CN[C@@H]2CCC[C@H](NCC3CCCC3)CC[C@H]2C1 (computed, isolated molecules, atoms numbered as in the SMILES, hydrogens last, ±0.1 kcal/mol)**

conformer  shape                                                                                                                                                                                             ΔE (kcal/mol)
1          C1-O2-N3-C4 -126°; O2-N3-C4-C5 -171°; C10-C11-N12-C13 158°; C11-N12-C13-C14 -174°; N12-C13-C14-C15 64°; N3 on C4 axial; C8 on C7 equatorial; C20 on C21 equatorial                                0.00
2          C1-O2-N3-C4 129°; O2-N3-C4-C5 53°; C10-C11-N12-C13 166°; C11-N12-C13-C14 -172°; N12-C13-C14-C15 -60°; N3 on C4 axial; C8 on C7 equatorial; C20 on C21 equatorial; hydrogen bond N6-H···O2 2.29 Å  1.01
3          C1-O2-N3-C4 122°; O2-N3-C4-C5 170°; C10-C11-N12-C13 77°; C11-N12-C13-C14 177°; N12-C13-C14-C15 175°; N3 on C4 axial; C8 on C7 equatorial; C20 on C21 equatorial                                   2.12
4          C1-O2-N3-C4 118°; O2-N3-C4-C5 -178°; C10-C11-N12-C13 67°; C11-N12-C13-C14 172°; N12-C13-C14-C15 -64°                                                                                              3.37
5          C1-O2-N3-C4 118°; O2-N3-C4-C5 -178°; C10-C11-N12-C13 66°; C11-N12-C13-C14 171°; N12-C13-C14-C15 -180°                                                                                             3.57